Computed reaction enthalpies from bond strengths (isolated molecules, 298.15 K, bond dissociation enthalpies in kJ/mol, ±2 kJ/mol)

C=CN1CC(C(C)=O)CC1=O + C → C=CN1CC(C)CC1=O + CC=O: ΔH 33.1 kJ/mol
  broken: C-C in C=CN1CC(C(C)=O)CC1=O 336.0, C-H in C 438.0
  formed: C-C in C=CN1CC(C)CC1=O 368.0, C-H in CC=O 372.9

CC(=O)NC1COC(C(=O)O)C1 + Cl → CC(=O)NC1CC(C(=O)O)OC1Cl + [H][H]: ΔH 52.9 kJ/mol
  broken: C-H in CC(=O)NC1COC(C(=O)O)C1 399.4, Cl-H in Cl 431.1
  formed: C-Cl in CC(=O)NC1CC(C(=O)O)OC1Cl 342.2, H-H in [H][H] 435.4